Calculated enthalpies of homolysis (isolated molecules, 298.15 K, ±0.5 kcal/mol)

**O=[N+]([O-])Nc1ccc([N+](=O)[O-])cc1**

bond	radicals formed	enthalpy of homolysis (kcal/mol)
N-N	O=[N+][O-] + [NH]c1ccc([N+](=O)[O-])cc1	34.2
C-N	O=[N+]([O-])Nc1cc[c]cc1 + O=[N+][O-]	73.0
N-H	O=[N+]([O-])[N]c1ccc([N+](=O)[O-])cc1 + [H]	89.4
C-N	[NH][N+](=O)[O-] + O=[N+]([O-])c1cc[c]cc1	101.7
C-H	O=[N+]([O-])Nc1[c]cc([N+](=O)[O-])cc1 + [H]	114.2
C-H	O=[N+]([O-])Nc1c[c]c([N+](=O)[O-])cc1 + [H]	116.0

**O=[N+]([O-])Oc1ccc(Cl)cc1**

bond	radicals formed	enthalpy of homolysis (kcal/mol)
N-O	O=[N+][O-] + [O]c1ccc(Cl)cc1	16.4
C-O	[O][N+](=O)[O-] + Clc1cc[c]cc1	93.8
C-Cl	O=[N+]([O-])Oc1cc[c]cc1 + [Cl]	96.7
C-H	O=[N+]([O-])Oc1c[c]c(Cl)cc1 + [H]	115.0
C-H	O=[N+]([O-])Oc1[c]cc(Cl)cc1 + [H]	115.2

**O=[N+]([O-])c1ccc(Br)cc1**

bond	radicals formed	enthalpy of homolysis (kcal/mol)
C-N	O=[N+][O-] + Brc1cc[c]cc1	73.2
C-Br	O=[N+]([O-])c1cc[c]cc1 + [Br]	81.8
C-H	O=[N+]([O-])c1c[c]c(Br)cc1 + [H]	114.8
C-H	O=[N+]([O-])c1[c]cc(Br)cc1 + [H]	115.7